# Computed conformers of C=C/C=C(/C=O)CF (isolated molecules, atoms numbered as in the SMILES, hydrogens last, from a machine-learned potential, ±0.004 eV)

conformer,shape,energy above the lowest (eV)
1,C1-C2-C3-C4 180°; C3-C4-C5-O6 -180°; C3-C4-C7-F8 0°,0.000
2,C1-C2-C3-C4 -34°; C3-C4-C5-O6 178°; C3-C4-C7-F8 84°,0.091
3,C1-C2-C3-C4 179°; C3-C4-C5-O6 -1°; C3-C4-C7-F8 105°,0.106
4,C1-C2-C3-C4 -180°; C3-C4-C5-O6 0°; C3-C4-C7-F8 0°,0.194
5,C1-C2-C3-C4 46°; C3-C4-C5-O6 170°; C3-C4-C7-F8 114°,0.195